## Electron affinities of radicals (computed, gas phase, 298.15 K, ±0.02 eV)

{"radical": "CS(=O)[C]1CC=CCC1", "anion": "CS(=O)[C-]1CC=CCC1", "electron_affinity_ev": 1.428}
{"radical": "[CH2]S(=O)C1CC=CCC1", "anion": "[CH2-]S(=O)C1CC=CCC1", "electron_affinity_ev": 1.814}
{"radical": "[CH2]C(=O)NCNc1cccc(O)c1", "anion": "[CH2-]C(=O)NCNc1cccc(O)c1", "electron_affinity_ev": 1.942}
{"radical": "CC(=O)NC[N]c1cccc(O)c1", "anion": "CC(=O)NC[N-]c1cccc(O)c1", "electron_affinity_ev": 2.116}
{"radical": "[O]CC(CC1CO1)C1CC1", "anion": "[O-]CC(CC1CO1)C1CC1", "electron_affinity_ev": 2.130}
{"radical": "C#Cc1nc(CC[O])cs1", "anion": "C#Cc1nc(CC[O-])cs1", "electron_affinity_ev": 2.342}
{"radical": "CC(=O)NCNc1cccc([O])c1", "anion": "CC(=O)NCNc1cccc([O-])c1", "electron_affinity_ev": 2.418}
{"radical": "CC(=O)[N]CNc1cccc(O)c1", "anion": "CC(=O)[N-]CNc1cccc(O)c1", "electron_affinity_ev": 3.156}
{"radical": "[C]#Cc1nc(CCO)cs1", "anion": "[C-]#Cc1nc(CCO)cs1", "electron_affinity_ev": 3.774}